Conformers (calculated, gas phase, atoms numbered as in the SMILES, hydrogens last, ±0.4 kJ/mol)

**CC(=O)O[C@@H]1CC[C@H](N(C)C)C[C@H]1C(N)=O**

| conformer | shape | relative energy (kJ/mol) |
| --- | --- | --- |
| 1 | C1-C2-O4-C5 -179°; C2-O4-C5-C6 -160°; C7-C8-N9-C10 58°; C12-C13-C14-N15 -168°; C13-C14-N15-H35 8°; O4 on C5 axial; N9 on C8 equatorial; C14 on C13 axial | 0.00 |
| 2 | C1-C2-O4-C5 179°; C2-O4-C5-C6 -160°; C7-C8-N9-C10 -51°; C12-C13-C14-N15 -175°; C13-C14-N15-H35 2°; hydrogen bond N15-H···O3 2.01 Å | 9.46 |
| 3 | C1-C2-O4-C5 179°; C2-O4-C5-C6 -81°; C7-C8-N9-C10 51°; C12-C13-C14-N15 -56°; C13-C14-N15-H35 -11°; O4 on C5 axial; N9 on C8 equatorial; C14 on C13 axial | 9.86 |
| 4 | C1-C2-O4-C5 178°; C2-O4-C5-C6 -79°; C7-C8-N9-C10 179°; C12-C13-C14-N15 -172°; C13-C14-N15-H35 -173° | 18.50 |
| 5 | C1-C2-O4-C5 178°; C2-O4-C5-C6 -79°; C7-C8-N9-C10 50°; C12-C13-C14-N15 -172°; C13-C14-N15-H35 -9° | 18.76 |

**CC(=O)O[C@@H]1CC[C@@H](S(C)(=O)=O)C[C@H]1C(C)C**

| conformer | shape | relative energy (kJ/mol) |
| --- | --- | --- |
| 1 | C1-C2-O4-C5 179°; C2-O4-C5-C6 -84°; C7-C8-S9-C10 -61°; C13-C14-C15-C16 -63°; O4 on C5 equatorial; S9 on C8 equatorial; C15 on C14 equatorial | 0.00 |
| 2 | C1-C2-O4-C5 179°; C2-O4-C5-C6 -86°; C7-C8-S9-C10 -175°; C13-C14-C15-C16 61°; O4 on C5 equatorial; S9 on C8 equatorial; C15 on C14 equatorial | 0.64 |
| 3 | C1-C2-O4-C5 178°; C2-O4-C5-C6 -87°; C7-C8-S9-C10 63°; C13-C14-C15-C16 61°; O4 on C5 equatorial; S9 on C8 equatorial; C15 on C14 equatorial | 1.10 |
| 4 | C1-C2-O4-C5 179°; C2-O4-C5-C6 -84°; C7-C8-S9-C10 -62°; C13-C14-C15-C16 -153°; O4 on C5 equatorial; S9 on C8 equatorial; C15 on C14 equatorial | 4.28 |
| 5 | C1-C2-O4-C5 -180°; C2-O4-C5-C6 -84°; C7-C8-S9-C10 62°; C13-C14-C15-C16 -152°; O4 on C5 equatorial; S9 on C8 equatorial; C15 on C14 equatorial | 5.05 |

**CC(=O)O[C@@H]1CC[C@H](S(C)(=O)=O)C[C@H]1C(C)C**

| conformer | shape | relative energy (kJ/mol) |
| --- | --- | --- |
| 1 | C1-C2-O4-C5 178°; C2-O4-C5-C6 -116°; C7-C8-S9-C10 168°; C13-C14-C15-C16 -66°; O4 on C5 equatorial; S9 on C8 axial; C15 on C14 equatorial | 0.00 |
| 2 | C1-C2-O4-C5 179°; C2-O4-C5-C6 -84°; C7-C8-S9-C10 67°; C13-C14-C15-C16 81°; O4 on C5 equatorial; S9 on C8 axial; C15 on C14 equatorial | 2.02 |
| 3 | C1-C2-O4-C5 -180°; C2-O4-C5-C6 -84°; C7-C8-S9-C10 -52°; C13-C14-C15-C16 62°; O4 on C5 equatorial; S9 on C8 axial; C15 on C14 equatorial | 7.87 |
| 4 | C1-C2-O4-C5 180°; C2-O4-C5-C6 -81°; C7-C8-S9-C10 58°; C13-C14-C15-C16 50° | 8.84 |
| 5 | C1-C2-O4-C5 179°; C2-O4-C5-C6 -87°; C7-C8-S9-C10 162°; C13-C14-C15-C16 166°; O4 on C5 equatorial; S9 on C8 axial; C15 on C14 equatorial | 9.14 |

**CC(C)(C)[C@@H]1C[C@@H](Br)CC[C@@H]1C=O**

| conformer | shape | relative energy (kJ/mol) |
| --- | --- | --- |
| 1 | C1-C2-C5-C6 170°; C10-C11-C12-O13 -31°; C2 on C5 equatorial; Br8 on C7 axial; C12 on C11 axial | 0.00 |
| 2 | C1-C2-C5-C6 -36°; C10-C11-C12-O13 -8°; C2 on C5 axial; Br8 on C7 equatorial; C12 on C11 equatorial | 14.39 |
| 3 | C1-C2-C5-C6 -74°; C10-C11-C12-O13 3°; C2 on C5 axial; Br8 on C7 equatorial; C12 on C11 equatorial | 17.09 |
| 4 | C1-C2-C5-C6 -69°; C10-C11-C12-O13 115° | 20.18 |
| 5 | C1-C2-C5-C6 -153°; C10-C11-C12-O13 139°; C2 on C5 axial; Br8 on C7 equatorial; C12 on C11 equatorial | 22.19 |

**CC(C)(C)[C@@H]1C[C@H](Br)CC[C@@H]1C=O**

| conformer | shape | relative energy (kJ/mol) |
| --- | --- | --- |
| 1 | C1-C2-C5-C6 52°; C10-C11-C12-O13 108°; C2 on C5 equatorial; Br8 on C7 equatorial; C12 on C11 axial | 0.00 |
| 2 | C1-C2-C5-C6 -77°; C10-C11-C12-O13 -104°; C2 on C5 equatorial; Br8 on C7 equatorial; C12 on C11 axial | 2.48 |
| 3 | C1-C2-C5-C6 -69°; C10-C11-C12-O13 115° | 19.58 |
| 4 | C1-C2-C5-C6 -63°; C10-C11-C12-O13 2° | 31.63 |

**CC(C)(C)[C@@H]1C[C@H](Br)CC[C@H]1C=O**

| conformer | shape | relative energy (kJ/mol) |
| --- | --- | --- |
| 1 | C1-C2-C5-C6 -49°; C10-C11-C12-O13 -102°; C2 on C5 equatorial; Br8 on C7 equatorial; C12 on C11 equatorial | 0.00 |
| 2 | C1-C2-C5-C6 176°; C10-C11-C12-O13 71°; C2 on C5 equatorial; Br8 on C7 equatorial; C12 on C11 equatorial | 4.26 |
| 3 | C1-C2-C5-C6 -68°; C10-C11-C12-O13 101° | 10.39 |
| 4 | C1-C2-C5-C6 -50°; C10-C11-C12-O13 122° | 12.44 |